**Computed bond lengths and angles (isolated molecules, atoms numbered as in the SMILES, hydrogens last)**

CNc1nnc(NO)o1

| bond | length (Å) |
| --- | --- |
| C1-N2 | 1.454 |
| N2-C3 | 1.357 |
| C3:N4 | 1.292 |
| N4:N5 | 1.412 |
| N5:C6 | 1.282 |
| C6-N7 | 1.384 |
| N7-O8 | 1.433 |
| C6:O9 | 1.360 |
| O9:C3 | 1.358 |

| angle | value (degrees) |
| --- | --- |
| C1-N2-C3 | 116.8 |
| N2-C3-N4 | 128.6 |
| N2-C3-O9 | 117.3 |
| N4-C3-O9 | 114.0 |
| C3-N4-N5 | 105.1 |
| N4-N5-C6 | 105.8 |
| N5-C6-N7 | 128.0 |
| N5-C6-O9 | 114.1 |
| N7-C6-O9 | 117.6 |
| C6-N7-O8 | 109.7 |
| C6-O9-C3 | 101.0 |

CNc1nnc(O)c(C#CN(CS)[C@H](N)C(F)(F)F)c1CN

| bond | length (Å) |
| --- | --- |
| C1-N2 | 1.450 |
| N2-C3 | 1.372 |
| C3:N4 | 1.325 |
| N4:N5 | 1.347 |
| N5:C6 | 1.303 |
| C6-O7 | 1.355 |
| C6:C8 | 1.418 |
| C8-C9 | 1.422 |
| C9#C10 | 1.209 |
| C10-N11 | 1.347 |
| N11-C12 | 1.453 |
| C12-S13 | 1.827 |
| N11-C14 | 1.475 |
| C14-N15 | 1.432 |
| C14-C16 | 1.527 |
| C16-F17 | 1.329 |
| C16-F18 | 1.341 |
| C16-F19 | 1.332 |
| C8:C20 | 1.376 |
| C20-C21 | 1.499 |
| C21-N22 | 1.469 |
| C20:C3 | 1.425 |

| angle | value (degrees) |
| --- | --- |
| C1-N2-C3 | 118.7 |
| N2-C3-N4 | 117.8 |
| N2-C3-C20 | 118.8 |
| N4-C3-C20 | 123.3 |
| C3-N4-N5 | 119.2 |
| N4-N5-C6 | 120.2 |
| N5-C6-O7 | 117.7 |
| N5-C6-C8 | 124.1 |
| O7-C6-C8 | 118.2 |
| C6-C8-C9 | 119.5 |
| C6-C8-C20 | 116.4 |
| C9-C8-C20 | 124.1 |
| C8-C9-C10 | 175.4 |
| C9-C10-N11 | 176.8 |

CNc1nnc(Oc2cccc3cccc(OC(F)(F)F)c23)[nH]1

| bond | length (Å) |
| --- | --- |
| C1-N2 | 1.459 |
| N2-C3 | 1.380 |
| C3:N4 | 1.301 |
| N4:N5 | 1.408 |
| N5:C6 | 1.290 |
| C6-O7 | 1.344 |
| O7-C8 | 1.392 |
| C8:C9 | 1.365 |
| C9:C10 | 1.409 |
| C10:C11 | 1.368 |
| C11:C12 | 1.417 |
| C12:C13 | 1.416 |
| C13:C14 | 1.368 |
| C14:C15 | 1.409 |
| C15:C16 | 1.366 |
| C16-O17 | 1.402 |
| O17-C18 | 1.345 |
| C18-F19 | 1.327 |
| C18-F20 | 1.335 |
| C18-F21 | 1.329 |
| C16:C22 | 1.419 |
| C6:N23 | 1.360 |
| N23:C3 | 1.371 |
| C22:C8 | 1.421 |
| C22:C12 | 1.424 |

| angle | value (degrees) |
| --- | --- |
| C1-N2-C3 | 114.6 |
| N2-C3-N4 | 126.6 |
| N2-C3-N23 | 122.3 |
| N4-C3-N23 | 110.9 |
| C3-N4-N5 | 107.0 |
| N4-N5-C6 | 106.0 |
| N5-C6-O7 | 128.6 |
| N5-C6-N23 | 112.6 |
| O7-C6-N23 | 118.8 |
| C6-O7-C8 | 114.4 |
| O7-C8-C9 | 117.3 |
| O7-C8-C22 | 120.8 |
| C9-C8-C22 | 121.9 |
| C8-C9-C10 | 120.3 |

CNc1nnc(P(C)C)o1

| bond | length (Å) |
| --- | --- |
| C1-N2 | 1.454 |
| N2-C3 | 1.357 |
| C3:N4 | 1.293 |
| N4:N5 | 1.409 |
| N5:C6 | 1.288 |
| C6-P7 | 1.816 |
| P7-C8 | 1.839 |
| P7-C9 | 1.829 |
| C6:O10 | 1.379 |
| O10:C3 | 1.352 |

| angle | value (degrees) |
| --- | --- |
| C1-N2-C3 | 117.0 |
| N2-C3-N4 | 128.3 |
| N2-C3-O10 | 117.6 |
| N4-C3-O10 | 114.1 |
| C3-N4-N5 | 104.9 |
| N4-N5-C6 | 107.1 |
| N5-C6-P7 | 129.7 |
| N5-C6-O10 | 112.0 |
| P7-C6-O10 | 118.1 |
| C6-P7-C8 | 98.4 |
| C6-P7-C9 | 97.2 |
| C8-P7-C9 | 100.5 |
| C6-O10-C3 | 101.8 |

CNc1nnc(S(=O)(=O)[C@H]2C[C@H]3[C@H](NC[C@@H]3S(C)(=O)=O)N2)[nH]1

| bond | length (Å) |
| --- | --- |
| C1-N2 | 1.458 |
| N2-C3 | 1.368 |
| C3:N4 | 1.316 |
| N4:N5 | 1.384 |
| N5:C6 | 1.302 |
| C6-S7 | 1.763 |
| S7=O8 | 1.440 |
| S7=O9 | 1.431 |
| S7-C10 | 1.816 |
| C10-C11 | 1.531 |
| C11-C12 | 1.538 |
| C12-C13 | 1.558 |
| C13-N14 | 1.450 |
| N14-C15 | 1.456 |
| C15-C16 | 1.542 |
| C16-S17 | 1.784 |
| S17-C18 | 1.768 |
| S17=O19 | 1.434 |
| S17=O20 | 1.438 |
| C13-N21 | 1.461 |
| C6:N22 | 1.366 |
| N22:C3 | 1.360 |
| N21-C10 | 1.425 |
| C16-C12 | 1.539 |

| angle | value (degrees) |
| --- | --- |
| C1-N2-C3 | 116.1 |
| N2-C3-N4 | 125.7 |
| N2-C3-N22 | 123.5 |
| N4-C3-N22 | 110.7 |
| C3-N4-N5 | 106.9 |
| N4-N5-C6 | 107.1 |
| N5-C6-S7 | 127.9 |
| N5-C6-N22 | 111.2 |
| S7-C6-N22 | 120.9 |
| C6-S7-O8 | 103.9 |
| C6-S7-O9 | 109.7 |
| C6-S7-C10 | 102.4 |
| O8-S7-O9 | 120.4 |
| O8-S7-C10 | 110.2 |

CNc1nnc(S(=O)(=O)[C@H]2C[C@@H]3[C@H](NC[C@H]3S(C)(=O)=O)N2)[nH]1

| bond | length (Å) |
| --- | --- |
| C1-N2 | 1.458 |
| N2-C3 | 1.363 |
| C3:N4 | 1.320 |
| N4:N5 | 1.380 |
| N5:C6 | 1.303 |
| C6-S7 | 1.758 |
| S7=O8 | 1.426 |
| S7=O9 | 1.440 |
| S7-C10 | 1.804 |
| C10-C11 | 1.562 |
| C11-C12 | 1.520 |
| C12-C13 | 1.515 |
| C13-N14 | 1.448 |
| N14-C15 | 1.483 |
| C15-C16 | 1.586 |
| C16-S17 | 1.774 |
| S17-C18 | 1.766 |
| S17=O19 | 1.437 |
| S17=O20 | 1.434 |
| C13-N21 | 1.445 |
| C6:N22 | 1.369 |
| N22:C3 | 1.359 |
| N21-C10 | 1.462 |
| C16-C12 | 1.517 |

| angle | value (degrees) |
| --- | --- |
| C1-N2-C3 | 116.6 |
| N2-C3-N4 | 125.6 |
| N2-C3-N22 | 123.8 |
| N4-C3-N22 | 110.6 |
| C3-N4-N5 | 107.0 |
| N4-N5-C6 | 107.2 |
| N5-C6-S7 | 128.0 |
| N5-C6-N22 | 111.0 |
| S7-C6-N22 | 120.6 |
| C6-S7-O8 | 110.3 |
| C6-S7-O9 | 103.4 |
| C6-S7-C10 | 104.3 |
| O8-S7-O9 | 121.6 |
| O8-S7-C10 | 108.4 |